## Calculated conformers (isolated molecules, atoms numbered as in the SMILES, hydrogens last, machine-learned potential, ±0.4 kJ/mol)

### Fc1ccc(/C=C\C=C\Cl)cc1

conformer: shape | ΔE (kJ/mol)
1: C4-C5-C6-C7 -40°; C6-C7-C8-C9 174° | 0.00
2: C4-C5-C6-C7 -140°; C6-C7-C8-C9 40° | 15.51

### C#CC[C@H](Cl)CCO

1: C2-C3-C4-Cl5 -174°; C3-C4-C6-C7 -175°; C4-C6-C7-O8 61°; C6-C7-O8-H17 -173° | 0.00
2: C2-C3-C4-Cl5 -173°; C3-C4-C6-C7 -171°; C4-C6-C7-O8 60°; C6-C7-O8-H17 67° | 1.56
3: C2-C3-C4-Cl5 -172°; C3-C4-C6-C7 -176°; C4-C6-C7-O8 -84°; C6-C7-O8-H17 58° | 3.27
4: C2-C3-C4-Cl5 -64°; C3-C4-C6-C7 -174°; C4-C6-C7-O8 61°; C6-C7-O8-H17 -172° | 3.69
5: C2-C3-C4-Cl5 -179°; C3-C4-C6-C7 59°; C4-C6-C7-O8 -66°; C6-C7-O8-H17 -51° | 3.85

### COc1cc[nH]c1N(CO)C(=O)Nc1nnc[nH]1

1: C1-O2-C3-C4 0°; N6-C7-N8-C9 40°; C7-N8-C9-O10 -76°; N8-C9-O10-H27 -72°; C7-N8-C11-O12 149°; hydrogen bond N18-H···O12 2.07 Å | 0.00
2: C1-O2-C3-C4 1°; N6-C7-N8-C9 -142°; C7-N8-C9-O10 -95°; N8-C9-O10-H27 69°; C7-N8-C11-O12 -25°; hydrogen bond N6-H···O12 2.29 Å; hydrogen bond N13-H···O10 2.18 Å; hydrogen bond N18-H···O12 2.06 Å | 9.41
3: C1-O2-C3-C4 -3°; N6-C7-N8-C9 -140°; C7-N8-C9-O10 -96°; N8-C9-O10-H27 68°; C7-N8-C11-O12 -25°; hydrogen bond N13-H···O10 2.17 Å; hydrogen bond N18-H···O12 2.05 Å | 9.41